Calculated reaction energies (gas phase, 298.15 K, ±3 kJ/mol)

{"reaction": "CC(C)CC=CCC#N + Cl ⇌ CC(C)CC(Cl)CCC#N", "type": "addition of hydrogen chloride to the C=C bond", "heat_of_reaction_kj_per_mol": -68.8}
{"reaction": "CC(C)CC=CCC#N + C ⇌ CCC + CCC=CCC#N", "type": "exchange of groups with methane", "heat_of_reaction_kj_per_mol": 20.0}
{"reaction": "CC(C)CC=CCC#N + Br ⇌ CC(C)CCC(Br)CC#N", "type": "addition of hydrogen bromide to the C=C bond", "heat_of_reaction_kj_per_mol": -65.6}
{"reaction": "CC(C)CC=CCC#N + Br ⇌ CC(C)CC(Br)CCC#N", "type": "addition of hydrogen bromide to the C=C bond", "heat_of_reaction_kj_per_mol": -76.7}
{"reaction": "CC(C)CC=CCC(=O)O + CN ⇌ CNC(=O)CC=CCC(C)C + O", "type": "condensation of the acid with methylamine", "heat_of_reaction_kj_per_mol": -29.5}
{"reaction": "CC(C)CC=CCC(=O)O + Br ⇌ CC(C)CCC(Br)CC(=O)O", "type": "addition of hydrogen bromide to the C=C bond", "heat_of_reaction_kj_per_mol": -66.7}
{"reaction": "CC(C)CC=CCC(=O)O + ClCl ⇌ CC(C)CC=CC(Cl)C(=O)O + Cl", "type": "chlorination of a saturated carbon", "heat_of_reaction_kj_per_mol": -106.6}
{"reaction": "CC(C)CC=CCC(=O)O + O ⇌ CC(C)CC(O)CCC(=O)O", "type": "addition of water to the C=C bond", "heat_of_reaction_kj_per_mol": -46.6}
{"reaction": "CC(C)CC=CCN + ClCl ⇌ CC(C)C(Cl)C=CCN + Cl", "type": "chlorination of a saturated carbon", "heat_of_reaction_kj_per_mol": -128.9}
{"reaction": "CC(C)CC=CCN + Br ⇌ CC(C)CC(Br)CCN", "type": "addition of hydrogen bromide to the C=C bond", "heat_of_reaction_kj_per_mol": -73.5}
{"reaction": "CC(C)CC=CCN + O ⇌ CC(C)CCC(O)CN", "type": "addition of water to the C=C bond", "heat_of_reaction_kj_per_mol": -47.7}
{"reaction": "CC(C)CC=CCN + BrBr ⇌ CC(C)CC(Br)C(Br)CN", "type": "addition of bromine to the C=C bond", "heat_of_reaction_kj_per_mol": -128.0}
{"reaction": "CC(C)CC=CF + Br ⇌ CC(C)CCC(F)Br", "type": "addition of hydrogen bromide to the C=C bond", "heat_of_reaction_kj_per_mol": -69.3}
{"reaction": "CC(C)CC=CF + ClCl ⇌ CC(C)C(Cl)C=CF + Cl", "type": "chlorination of a saturated carbon", "heat_of_reaction_kj_per_mol": -123.9}
{"reaction": "CC(C)CC=CF + Cl ⇌ CC(C)CCC(F)Cl", "type": "addition of hydrogen chloride to the C=C bond", "heat_of_reaction_kj_per_mol": -66.3}
{"reaction": "CC(C)CC=CF + C ⇌ CC(C)C + CC=CF", "type": "exchange of groups with methane", "heat_of_reaction_kj_per_mol": 10.2}